# Electron affinities of radicals (calculated, gas phase, 298.15 K, ±2 kJ/mol)

radical,anion,electron affinity (kJ/mol)
C#CC(O)C(=O)OCC[NH],C#CC(O)C(=O)OCC[NH-],125
C#C[C](O)C(=O)OCC,C#C[C-](O)C(=O)OCC,152
C#C[C](O)C(=O)OC,C#C[C-](O)C(=O)OC,153
C#C[C](O)C(=O)OCN,C#C[C-](O)C(=O)OCN,158
C#C[C](O)C(=O)OCC=C,C#C[C-](O)C(=O)OCC=C,163
C#C[C](O)C(=O)OCC(C)C,C#C[C-](O)C(=O)OCC(C)C,163
C#C[C](O)C(=O)OCCC,C#C[C-](O)C(=O)OCCC,167
C#C[C](O)C(=O)OCCc1ccccc1,C#C[C-](O)C(=O)OCCc1ccccc1,168
C#C[C](O)C(=O)OCC(=O)OC,C#C[C-](O)C(=O)OCC(=O)OC,169
C#C[C](O)C(=O)OCCN,C#C[C-](O)C(=O)OCCN,184
C#CC(O)C(=O)O[CH]C(N)=O,C#CC(O)C(=O)O[CH-]C(N)=O,191
C#C[C](O)C(=O)OCC#N,C#C[C-](O)C(=O)OCC#N,202
C#C[C](O)C(=O)OCBr,C#C[C-](O)C(=O)OCBr,202
C#C[C](O)C(=O)OCC(N)=O,C#C[C-](O)C(=O)OCC(N)=O,205
C#CC(O)C(=O)O[CH]C(=O)OC,C#CC(O)C(=O)O[CH-]C(=O)OC,206
C#CC(O)C(=O)O[CH]C#N,C#CC(O)C(=O)O[CH-]C#N,208
C#CC([O])C(=O)OC,C#CC([O-])C(=O)OC,261
C#CC([O])C(=O)OCC,C#CC([O-])C(=O)OCC,266
C#CC([O])C(=O)OCCC,C#CC([O-])C(=O)OCCC,268
C#CC([O])C(=O)OCC(=O)OC,C#CC([O-])C(=O)OCC(=O)OC,270
C#CC([O])C(=O)OCC(C)C,C#CC([O-])C(=O)OCC(C)C,271
C#CC([O])C(=O)OCC=C,C#CC([O-])C(=O)OCC=C,278
C#CC([O])C(=O)OCCc1ccccc1,C#CC([O-])C(=O)OCCc1ccccc1,283
C#CC([O])C(=O)OCN,C#CC([O-])C(=O)OCN,292
C#CC([O])C(=O)OCCN,C#CC([O-])C(=O)OCCN,293
C#CC([O])C(=O)OCBr,C#CC([O-])C(=O)OCBr,306
C#CC([O])C(=O)OCC#N,C#CC([O-])C(=O)OCC#N,325
[C]#CC(O)C(=O)OCC,[C-]#CC(O)C(=O)OCC,330
[C]#CC(O)C(=O)OC,[C-]#CC(O)C(=O)OC,330
C#CC(O)C(=O)OCC([NH])=O,C#CC(O)C(=O)OCC([NH-])=O,331
[C]#CC(O)C(=O)OCN,[C-]#CC(O)C(=O)OCN,332
[C]#CC(O)C(=O)OCC=C,[C-]#CC(O)C(=O)OCC=C,333
[C]#CC(O)C(=O)OCCC,[C-]#CC(O)C(=O)OCCC,336
[C]#CC(O)C(=O)OCC(C)C,[C-]#CC(O)C(=O)OCC(C)C,336
[C]#CC(O)C(=O)OCC(=O)OC,[C-]#CC(O)C(=O)OCC(=O)OC,351
[C]#CC(O)C(=O)OCCc1ccccc1,[C-]#CC(O)C(=O)OCCc1ccccc1,351
C#CC([O])C(=O)OCC(N)=O,C#CC([O-])C(=O)OCC(N)=O,352
[C]#CC(O)C(=O)OCCN,[C-]#CC(O)C(=O)OCCN,352
[C]#CC(O)C(=O)OCBr,[C-]#CC(O)C(=O)OCBr,354
[C]#CC(O)C(=O)OCC#N,[C-]#CC(O)C(=O)OCC#N,362
[C]#CC(O)C(=O)OCC(N)=O,[C-]#CC(O)C(=O)OCC(N)=O,392